## Enthalpies of homolysis (computed, isolated molecules, 298.15 K, some bonds left out, from a machine-learned potential, ±0.02 eV)

### C#CCC(CC=C)=NO

bond: radicals formed, enthalpy of homolysis (eV)
N-O: C#CCC(=[N])CC=C + hydroxyl radical ([OH]), 2.685
C-H: C#CCC([CH]C=C)=NO + hydrogen atom ([H]), 3.404
C-H: C#C[CH]C(CC=C)=NO + hydrogen atom ([H]), 3.464
C-C: C#CC[C]=NO + allyl radical ([CH2]C=C), 3.650
C-C: C#C[CH2] + C=CC[C]=NO, 3.699
O-H: C#CCC(CC=C)=N[O] + hydrogen atom ([H]), 3.702
C-C: C#CCC([CH2])=NO + vinyl radical ([CH]=C), 3.771
C-H: C#CCC(C[C]=C)=NO + hydrogen atom ([H]), 4.715
C-H: [CH]=CCC(CC#C)=NO + hydrogen atom ([H]), 4.827
C-C: [C]#C + [CH2]C(CC=C)=NO, 4.842
C-H: [C]#CCC(CC=C)=NO + hydrogen atom ([H]), 5.786

### C=CCC(=NO)B(O)O

N-O: C=CCC(=[N])B(O)O + hydroxyl radical ([OH]), 2.697
C-H: C=C[CH]C(=NO)B(O)O + hydrogen atom ([H]), 3.378
O-H: C=CCC(=N[O])B(O)O + hydrogen atom ([H]), 3.595
C-C: vinyl radical ([CH]=C) + [CH2]C(=NO)B(O)O, 3.772
C-H: C=[C]CC(=NO)B(O)O + hydrogen atom ([H]), 4.699
C-H: [CH]=CCC(=NO)B(O)O + hydrogen atom ([H]), 4.835
C-B: C=CC[C]=NO + O[B]O, 4.860
O-H: C=CCC(=NO)B([O])O + hydrogen atom ([H]), 5.120
B-O: C=CCC([B]O)=NO + hydroxyl radical ([OH]), 6.601

### C=CCC(=NO)C(=C)C

N-O: C=CCC(=[N])C(=C)C + hydroxyl radical ([OH]), 2.726
C-C: allyl radical ([CH2]C=C) + C=C(C)[C]=NO, 3.472
C-H: C=C[CH]C(=NO)C(=C)C + hydrogen atom ([H]), 3.498
O-H: C=CCC(=N[O])C(=C)C + hydrogen atom ([H]), 3.614
C-C: vinyl radical ([CH]=C) + [CH2]C(=NO)C(=C)C, 3.880
C-H: [CH2]C(=C)C(CC=C)=NO + hydrogen atom ([H]), 3.928
C-C: C=[C]C(CC=C)=NO + methyl radical ([CH3]), 4.086
C-C: C=CC[C]=NO + C=[C]C, 4.659
C-H: C=[C]CC(=NO)C(=C)C + hydrogen atom ([H]), 4.683
C-H: [CH]=CCC(=NO)C(=C)C + hydrogen atom ([H]), 4.818
C-H: [CH]=C(C)C(CC=C)=NO + hydrogen atom ([H]), 4.874

### C=CCC(=NO)C(C)=O

N-O: C=CCC(=[N])C(C)=O + hydroxyl radical ([OH]), 2.718
C-H: C=C[CH]C(=NO)C(C)=O + hydrogen atom ([H]), 3.473
O-H: C=CCC(=N[O])C(C)=O + hydrogen atom ([H]), 3.586
C-C: allyl radical ([CH2]C=C) + CC(=O)[C]=NO, 3.658
C-C: vinyl radical ([CH]=C) + [CH2]C(=NO)C(C)=O, 3.814
C-C: C=CCC([C]=O)=NO + methyl radical ([CH3]), 3.822
C-C: C=CC[C]=NO + acetyl radical (C[C]=O), 3.933
C-H: [CH2]C(=O)C(CC=C)=NO + hydrogen atom ([H]), 4.170
C-H: C=[C]CC(=NO)C(C)=O + hydrogen atom ([H]), 4.711
C-H: [CH]=CCC(=NO)C(C)=O + hydrogen atom ([H]), 4.840